# Isomers of C5H10BNO3 (calculated, isolated molecules, 298.15 K, ±0.02 eV)

| isomer | enthalpy above the lowest of these (eV) |
| --- | --- |
| N#CC[C@@H](CO)CB(O)O | 1.154 |
| CC[C@@H]1NC(=O)[C@H]1B(O)O | 0.868 |
| C=CCNC(=O)CB(O)O | 0.820 |
| COC/C=C/C=N/B(O)O | 1.924 |
| O=C(NB(O)O)C1CCC1 | 0.000 |
| C=CCC(=N)OCB(O)O | 1.876 |